**Computed enthalpies of isomers (gas phase, 298.15 K, ±0.5 kcal/mol)**

C13H22N4O3S2

| isomer | relative enthalpy (kcal/mol) |
| --- | --- |
| COC(=O)c1snnc1[C@H](OC)[C@@H]1CCS[C@H](NN)C[C@@H]1C | 0.9 |
| COC(=O)c1snnc1[C@H](OC)[C@@H]1CCS[C@H](NN)C[C@H]1C | 3.3 |
| COC(=O)c1snnc1[C@H](OC)[C@H]1CCS[C@@H](NN)C[C@H]1C | 0.9 |
| COC(=O)c1snnc1[C@H](OC)[C@H]1CCS[C@H](NN)C[C@@H]1C | 0.0 |

C8H12O3

| isomer | relative enthalpy (kcal/mol) |
| --- | --- |
| CO[C@H](C=O)/C=C/CC(C)=O | 0.0 |
| C=CO[C@H](/C=C\CO)[C@@H]1CO1 | 34.4 |

C8H13NSSi

| isomer | relative enthalpy (kcal/mol) |
| --- | --- |
| CN(/C=C/c1cccs1)C[SiH3] | 3.7 |
| CN(/C=C/[SiH3])Cc1cccs1 | 0.0 |